## Calculated geometry and vibrations (isolated molecules, Å, at the energy minimum)

### COc1ccc(/C=C/CO)cc1, C10H12O2

Frequencies (harmonic, cm-1): 25, 63, 92, 101, 126, 200, 242, 268, 296, 335, 351, 399, 424, 465, 494, 543, 586, 648, 729, 769, 815, 831, 851, 864, 947, 959, 977, 995, 1029, 1054, 1083, 1122, 1133, 1183, 1197, 1200, 1214, 1238, 1282, 1308, 1327, 1342, 1347, 1380, 1423, 1455, 1480, 1507, 1514, 1518, 1555, 1624, 1661, 1704, 3019, 3023, 3091, 3092, 3131, 3159, 3162, 3175, 3190, 3208, 3221, 3833
Zero-point energy: 523.8 kJ/mol
Entropy at 298.15 K (vibrations below 60 cm^-1 counted as 60): 450.4 J/(mol K)
Rotational constants (GHz): 3.864, 0.327, 0.308

24
COc1ccc(/C=C/CO)cc1 C10H12O2
C -1.543 1.091 -4.203
O -0.745 0.062 -3.650
C -0.558 0.086 -2.306
C 0.243 -0.937 -1.786
C 0.496 -1.003 -0.432
C -0.039 -0.054 0.454
C 0.212 -0.076 1.897
C 0.989 -0.935 2.569
C 1.192 -0.861 4.046
O 2.561 -0.666 4.386
C -0.837 0.952 -0.082
C -1.103 1.035 -1.449
H -2.558 1.060 -3.805
H -1.568 0.908 -5.272
H -1.107 2.073 -4.011
H 0.654 -1.666 -2.469
H 1.115 -1.805 -0.056
H -0.298 0.696 2.466
H 1.534 -1.718 2.053
H 0.567 -0.069 4.468
H 0.913 -1.799 4.524
H 2.870 0.101 3.899
H -1.264 1.695 0.579
H -1.727 1.832 -1.820

### COc1ccc(/C=C\CO)cc1, C10H12O2

Frequencies (harmonic, cm-1): 49, 72, 97, 126, 159, 210, 218, 264, 274, 328, 361, 403, 429, 504, 518, 586, 623, 647, 725, 754, 786, 835, 839, 860, 954, 969, 997, 998, 1018, 1031, 1077, 1083, 1133, 1183, 1196, 1204, 1214, 1222, 1272, 1293, 1342, 1353, 1354, 1416, 1442, 1460, 1480, 1507, 1518, 1524, 1555, 1619, 1660, 1685, 3023, 3036, 3091, 3107, 3138, 3159, 3162, 3176, 3200, 3208, 3221, 3842
Zero-point energy: 525.1 kJ/mol
Entropy at 298.15 K (vibrations below 60 cm^-1 counted as 60): 445.2 J/(mol K)
Rotational constants (GHz): 2.005, 0.481, 0.399

24
COc1ccc(/C=C\CO)cc1 C10H12O2
C -0.171 3.228 2.540
O -1.262 2.414 2.155
C -0.979 1.336 1.378
C 0.299 0.980 0.958
C 0.477 -0.148 0.159
C -0.606 -0.934 -0.235
C -0.474 -2.126 -1.080
C 0.421 -2.356 -2.053
C 1.485 -1.406 -2.512
O 2.702 -1.507 -1.767
C -1.881 -0.571 0.225
C -2.072 0.548 1.011
H 0.549 2.666 3.137
H 0.331 3.651 1.670
H -0.592 4.027 3.141
H 1.163 1.557 1.249
H 1.479 -0.432 -0.129
H -1.221 -2.894 -0.904
H 0.360 -3.305 -2.573
H 1.154 -0.377 -2.388
H 1.689 -1.570 -3.572
H 2.938 -2.435 -1.713
H -2.734 -1.176 -0.052
H -3.056 0.833 1.355

### CC(=O)O[C@@H]1C=C1S, C5H6O2S

Frequencies (harmonic, cm-1): 48, 76, 90, 143, 233, 283, 355, 379, 455, 524, 596, 610, 699, 719, 913, 938, 956, 984, 1042, 1056, 1073, 1088, 1220, 1281, 1374, 1414, 1480, 1488, 1741, 1780, 2692, 3066, 3140, 3143, 3181, 3299
Zero-point energy: 260.6 kJ/mol
Entropy at 298.15 K (vibrations below 60 cm^-1 counted as 60): 391.9 J/(mol K)
Rotational constants (GHz): 3.070, 1.175, 0.924

14
CC(=O)O[C@@H]1C=C1S C5H6O2S
C -1.090 -1.378 1.732
C -0.751 -0.278 0.772
O -0.880 0.901 0.995
O -0.259 -0.769 -0.378
C 0.066 0.229 -1.364
C 1.353 0.111 -2.061
C 1.259 1.060 -1.165
S 1.899 2.373 -0.278
H -1.688 -2.138 1.237
H -1.622 -0.964 2.581
H -0.168 -1.848 2.070
H -0.841 0.606 -1.820
H 1.916 -0.413 -2.808
H 0.807 2.509 0.486